## Vibrations, computed (gas phase, harmonic)

### CNc1cccc(N(/C=N/O)[C@@H]2SCNc3oncc32)c1, C13H15N5O2S

Frequencies (harmonic, cm-1): 31, 43, 52, 62, 85, 98, 114, 134, 177, 196, 201, 223, 247, 259, 270, 304, 314, 324, 335, 359, 376, 389, 422, 460, 478, 515, 532, 541, 567, 602, 631, 658, 666, 680, 712, 721, 732, 753, 779, 798, 857, 874, 887, 896, 907, 922, 947, 954, 966, 977, 980, 1011, 1058, 1079, 1086, 1108, 1151, 1178, 1179, 1189, 1202, 1223, 1245, 1268, 1282, 1294, 1298, 1304, 1330, 1332, 1360, 1381, 1421, 1447, 1463, 1473, 1478, 1479, 1499, 1514, 1530, 1550, 1554, 1635, 1656, 1691, 1697, 3005, 3084, 3087, 3101, 3141, 3153, 3158, 3172, 3191, 3205, 3230, 3238, 3571, 3627, 3855
Zero-point energy: 739 kJ/mol
Entropy at 298.15 K (vibrations below 60 cm^-1 counted as 60): 589.0 J/(mol K)
Rotational constants (GHz): 0.353, 0.276, 0.209

### CNc1cccc(N(/C=N\O)[C@@H]2SCNc3oncc32)c1, C13H15N5O2S

Frequencies (harmonic, cm-1): 27, 32, 50, 66, 82, 93, 118, 123, 153, 196, 205, 227, 256, 262, 264, 284, 331, 345, 359, 385, 398, 425, 457, 462, 477, 488, 529, 554, 571, 595, 625, 658, 676, 704, 717, 720, 752, 789, 796, 814, 866, 867, 877, 884, 894, 908, 914, 933, 947, 957, 981, 1011, 1035, 1073, 1086, 1107, 1151, 1178, 1180, 1189, 1201, 1215, 1244, 1250, 1269, 1297, 1303, 1312, 1327, 1358, 1361, 1384, 1400, 1422, 1458, 1476, 1476, 1490, 1499, 1512, 1530, 1551, 1579, 1634, 1656, 1698, 1710, 3005, 3046, 3084, 3126, 3141, 3156, 3172, 3191, 3193, 3208, 3226, 3238, 3593, 3631, 3847
Zero-point energy: 739 kJ/mol
Entropy at 298.15 K (vibrations below 60 cm^-1 counted as 60): 587.2 J/(mol K)
Rotational constants (GHz): 0.347, 0.286, 0.234

### CNc1cccc(N(C/C=N/O)[C@@H]2CC[C@H]3CCC[C@@H]32)n1, C16H24N4O

Frequencies (harmonic, cm-1): 31, 40, 54, 65, 77, 95, 103, 110, 142, 153, 180, 187, 189, 240, 244, 262, 267, 296, 331, 346, 392, 400, 410, 432, 473, 476, 529, 552, 577, 590, 608, 623, 655, 693, 722, 734, 766, 772, 788, 805, 820, 824, 864, 885, 902, 921, 941, 958, 970, 979, 984, 989, 994, 1001, 1031, 1053, 1075, 1097, 1100, 1113, 1123, 1138, 1148, 1156, 1160, 1180, 1186, 1209, 1222, 1237, 1253, 1261, 1265, 1274, 1284, 1302, 1307, 1312, 1321, 1326, 1332, 1340, 1342, 1370, 1371, 1388, 1404, 1411, 1427, 1428, 1440, 1464, 1474, 1490, 1496, 1498, 1500, 1513, 1519, 1520, 1528, 1555, 1634, 1643, 1698, 2974, 3005, 3006, 3038, 3046, 3052, 3060, 3064, 3074, 3076, 3079, 3090, 3094, 3102, 3117, 3134, 3139, 3145, 3154, 3185, 3226, 3242, 3636, 3844
Zero-point energy: 1028 kJ/mol
Entropy at 298.15 K (vibrations below 60 cm^-1 counted as 60): 609.6 J/(mol K)
Rotational constants (GHz): 0.376, 0.227, 0.159

### CNc1cccc(N)c1O, C7H10N2O

Frequencies (harmonic, cm-1): 88, 94, 166, 201, 220, 254, 307, 316, 350, 486, 501, 549, 562, 576, 613, 618, 734, 736, 769, 838, 857, 874, 958, 973, 1086, 1112, 1156, 1171, 1188, 1192, 1255, 1277, 1310, 1365, 1399, 1468, 1481, 1499, 1527, 1531, 1564, 1630, 1664, 1680, 2997, 3079, 3137, 3181, 3197, 3213, 3504, 3601, 3615, 3710
Zero-point energy: 439 kJ/mol
Entropy at 298.15 K (vibrations below 60 cm^-1 counted as 60): 399.1 J/(mol K)
Rotational constants (GHz): 2.290, 1.112, 0.757